# Electron affinities of radicals, computed (gas phase, 298.15 K, ±2 kJ/mol)

radical	anion	electron affinity (kJ/mol)
O=C([CH]S)OC(=O)Cc1ccc(F)cc1	O=C([CH-]S)OC(=O)Cc1ccc(F)cc1	243.4
O=C(C[S])OC(=O)Cc1ccc(F)cc1	O=C(C[S-])OC(=O)Cc1ccc(F)cc1	292.7
O=C([CH]c1ccc(F)cc1)OC(=O)CS	O=C([CH-]c1ccc(F)cc1)OC(=O)CS	273.8
COC1[N]C1C(=O)O	COC1[N-]C1C(=O)O	251.4
COC1N[C]1C(=O)O	COC1N[C-]1C(=O)O	189.1
COC1NC1C([O])=O	COC1NC1C(=O)[O-]	372.0
N#C[CH]c1ncccc1CN	N#C[CH-]c1ncccc1CN	231.0
N#CCc1ncccc1C[NH]	N#CCc1ncccc1C[NH-]	158.6